Electron affinities of radicals, calculated (gas phase, 298.15 K, ±2 kJ/mol):

radical	anion	electron affinity (kJ/mol)
COCOC(=O)[CH]C(C)(C)C	COCOC(=O)[CH-]C(C)(C)C	190
O=C1OCC[C]1Cl	O=C1OCC[C-]1Cl	190
CC(C)(C)C1C[C](C(=O)O)C(=O)O1	CC(C)(C)C1C[C-](C(=O)O)C(=O)O1	294
CC(C)(C)C1CC(C([O])=O)C(=O)O1	CC(C)(C)C1CC(C(=O)[O-])C(=O)O1	383